Heats of reaction (computed, isolated molecules, 298.15 K, from a machine-learned potential, ±5 kJ/mol)

{"reaction": "CN(NCc1cnsc1O)c1cc(S(C)(=O)=O)cc(Cl)n1 + chlorine (ClCl) -> CN(NCc1cnsc1O)c1nc(Cl)cc(S(C)(=O)=O)c1Cl + hydrogen chloride (Cl)", "reaction_enthalpy_kj_per_mol": -86.8, "gibbs_energy_of_reaction_kj_per_mol": -80.9}
{"reaction": "CN(NCc1cnsc1O)c1cc(S(C)(=O)=O)cc(Cl)n1 + nitric acid (O[N+](=O)[O-]) -> CN(NCc1cnsc1O)c1nc(Cl)cc(S(C)(=O)=O)c1[N+](=O)[O-] + water (O)", "reaction_enthalpy_kj_per_mol": -67.6, "gibbs_energy_of_reaction_kj_per_mol": -59.2}
{"reaction": "CN(NCc1cnsc1O)c1cc(S(C)(=O)=O)cc(Cl)n1 + chlorine (ClCl) -> CN(NCc1cnsc1O)c1cc(S(=O)(=O)CCl)cc(Cl)n1 + hydrogen chloride (Cl)", "reaction_enthalpy_kj_per_mol": -93.1, "gibbs_energy_of_reaction_kj_per_mol": -89.8}